Computed positions (Å), relaxed molecules. Atoms in no particular order

Positions:
H1 -0.836 2.891 0.478
P2 0.663 -1.433 -0.242
O3 -0.756 1.284 1.354
H4 -0.657 0.224 -1.523
H5 -0.299 -1.250 -2.439
H6 1.271 -0.382 1.857
C7 -0.965 -1.802 0.514
O8 -0.148 3.196 -0.150
H9 -0.817 -2.250 1.497
H10 2.220 0.277 0.511
C11 0.110 -0.523 -1.736
H12 0.958 -0.035 -2.212
H13 -1.593 -0.919 0.618
O14 0.788 2.109 -0.037
C15 1.222 -0.012 0.834
H16 -1.470 -2.535 -0.114
C17 0.308 1.158 0.791

SMILES: CP(C)CC(=O)OO

---

Positions:
P1 2.217 1.570 -0.159
H2 1.347 1.656 0.950
H3 -0.310 -2.241 2.336
H4 1.167 1.927 -2.365
C5 -1.981 -1.724 1.073
C6 -0.114 0.572 -1.457
C7 0.967 1.371 -1.457
S8 -2.221 -0.767 -0.322
H9 -0.739 0.576 -2.343
C10 0.137 -0.884 0.649
C11 -0.561 -0.300 -0.383
C12 -0.676 -1.697 1.480
H13 2.373 2.965 -0.307
H14 -2.806 -2.250 1.520
H15 1.202 -0.773 0.785

SMILES: P/C=C\c1cccs1

---

Positions:
C1 0.415 1.603 0.321
C2 -1.469 1.313 -1.378
H3 1.464 1.315 0.349
H4 -1.035 2.100 -2.002
H5 1.565 -0.321 1.870
H6 -0.753 -1.235 -1.312
C7 2.312 -2.397 1.468
C8 1.964 -3.242 0.467
H9 0.347 2.630 -0.038
C10 -0.159 -0.641 -0.628
H11 -3.036 1.152 0.109
C12 -2.567 1.919 -0.505
H13 -2.166 2.683 0.160
H14 3.007 -2.602 2.262
H15 2.256 -4.243 0.213
O16 1.054 -2.660 -0.355
H17 -3.338 2.384 -1.119
C18 0.813 -1.401 0.128
C19 1.564 -1.199 1.253
C20 -0.376 0.682 -0.562
H21 0.041 1.592 1.347
H22 -1.900 0.569 -2.049

SMILES: CC/C(C)=C/c1ccco1

---

Positions:
H1 -2.381 2.649 -2.140
C2 -1.083 0.525 1.061
H3 -2.660 1.103 -2.971
C4 3.095 0.253 -0.609
H5 3.225 1.188 -0.068
N6 0.521 -2.903 1.311
H7 3.492 0.347 -1.612
H8 3.628 -0.521 -0.061
C9 1.633 -0.081 -0.682
O10 1.136 -0.292 0.551
C11 -0.296 -1.767 1.718
O12 0.988 -0.137 -1.696
C13 -2.015 1.625 -2.270
H14 0.408 -3.669 1.960
H15 -0.998 1.652 -2.667
H16 -0.003 -1.331 2.681
H17 1.498 -2.643 1.331
H18 -1.745 2.432 0.303
H19 -0.289 1.806 -0.485
O20 -2.055 0.912 -1.055
H21 -0.576 -1.077 -0.298
H22 -0.612 1.013 1.917
C23 -1.259 1.520 -0.065
C24 -0.256 -0.684 0.664
H25 -2.071 0.184 1.374
H26 -1.329 -2.101 1.809

SMILES: COCC[C@H](CN)OC(C)=O

---

Positions:
O1 -1.109 1.246 0.508
H2 -2.249 3.098 -0.798
O3 2.096 -1.643 3.065
H4 -0.651 -1.650 -0.140
H5 -0.114 0.226 1.696
H6 2.848 -1.351 0.469
H7 -0.995 2.797 -2.018
O8 1.596 0.333 -1.002
H9 -0.503 0.214 -2.410
N10 -0.194 -1.012 -0.768
H11 1.795 -1.354 3.929
H12 -2.568 2.034 -2.200
C13 1.092 -0.636 -0.462
H14 1.534 -2.519 0.456
C15 1.772 -1.460 0.586
C16 -1.297 1.193 -0.688
C17 -1.003 -0.071 -1.485
H18 -1.956 -0.529 -1.753
B19 1.371 -1.054 2.071
O20 0.364 -0.217 2.413
C21 -1.828 2.357 -1.468

SMILES: CC(=O)CNC(=O)CB(O)O

---

Positions:
C1 -1.895 0.191 -0.165
H2 -2.928 -0.010 -0.451
H3 -1.350 0.953 -2.175
H4 2.815 -0.628 0.040
H5 2.750 0.951 0.823
C6 0.142 -1.226 0.244
C7 -1.081 -1.076 -0.272
O8 -0.865 2.282 -0.751
H9 -1.516 -1.898 -0.826
H10 0.302 0.683 1.196
C11 0.917 -0.193 1.002
H12 -1.890 0.604 0.843
C13 -1.337 1.229 -1.105
C14 2.176 0.231 0.244
H15 1.914 0.693 -0.707
H16 1.206 -0.609 1.970
H17 0.642 -2.177 0.089

SMILES: CC/C=C\CC=O